## Conformers, calculated (gas phase, atoms numbered as in the SMILES, hydrogens last, ±0.4 kJ/mol)

### C#CC/C=C\[C@@H]1C[C@H]1c1ccc(C)cc1

conformer,shape,relative energy (kJ/mol)
1,C2-C3-C4-C5 -109°; C4-C5-C6-C7 123°; C7-C8-C9-C10 28°,0.00
2,C2-C3-C4-C5 -130°; C4-C5-C6-C7 -148°; C7-C8-C9-C10 -150°,0.10
3,C2-C3-C4-C5 -96°; C4-C5-C6-C7 -155°; C7-C8-C9-C10 140°,2.78
4,C2-C3-C4-C5 127°; C4-C5-C6-C7 -149°; C7-C8-C9-C10 156°,2.84
5,C2-C3-C4-C5 125°; C4-C5-C6-C7 148°; C7-C8-C9-C10 -152°,4.23

### C1CC[C@@H]2[C@@H](C1)C[C@@H]1CCCC[C@H]12

conformer,shape,relative energy (kJ/mol)
1,differs in other angles,0.00
2,differs in other angles,23.16

### C1CC[C@@H]2[C@@H](C1)C[C@H]1CCCC[C@@H]12

conformer,shape,relative energy (kJ/mol)
1,differs in other angles,0.00
2,differs in other angles,20.61

### C1CC[C@@H]2[C@H](C1)C[C@@H]1CCCC[C@@H]12

conformer,shape,relative energy (kJ/mol)
1,differs in other angles,0.00
2,differs in other angles,12.50
3,differs in other angles,18.89

### C=C[C@@H](OC(C)=O)c1ccc(OC)cc1

conformer,shape,relative energy (kJ/mol)
1,C1-C2-C3-O4 0°; C2-C3-O4-C5 -155°; C3-O4-C5-C6 -176°; C2-C3-C8-C9 -48°; C10-C11-O12-C13 -180°,0.00
2,C1-C2-C3-O4 -1°; C2-C3-O4-C5 -154°; C3-O4-C5-C6 -177°; C2-C3-C8-C9 136°; C10-C11-O12-C13 180°,0.81
3,C1-C2-C3-O4 -134°; C2-C3-O4-C5 -155°; C3-O4-C5-C6 -176°; C2-C3-C8-C9 -68°; C10-C11-O12-C13 180°,1.55
4,C1-C2-C3-O4 122°; C2-C3-O4-C5 -159°; C3-O4-C5-C6 -176°; C2-C3-C8-C9 -68°; C10-C11-O12-C13 179°,3.30
5,C1-C2-C3-O4 -125°; C2-C3-O4-C5 -81°; C3-O4-C5-C6 -180°; C2-C3-C8-C9 -80°; C10-C11-O12-C13 -1°,3.64

### CNc1ccc(S(N)(=O)=O)c(C)n1

conformer,shape,relative energy (kJ/mol)
1,C1-N2-C3-C4 -11°; C5-C6-S7-N8 -117°; C6-S7-N8-H20 98°,0.00
2,C1-N2-C3-C4 -176°; C5-C6-S7-N8 116°; C6-S7-N8-H20 139°,1.69
3,C1-N2-C3-C4 9°; C5-C6-S7-N8 7°; C6-S7-N8-H20 112°,7.27
4,C1-N2-C3-C4 -171°; C5-C6-S7-N8 -3°; C6-S7-N8-H20 -115°,8.87